# Computed reaction energies (isolated molecules, 298.15 K, from a machine-learned potential, ±2 kJ/mol)

reaction	type	heat of reaction (kJ/mol)	ΔG (kJ/mol)	log10 K
CCCNCC#N + O (water) ⇌ CCCNCC(N)=O	addition of water to the C≡N bond	-84.0	-36.2	6.3
CP(C)C(CN)CBr + ClCl (chlorine) ⇌ CP(C)C(CN)C(Cl)Br + Cl (hydrogen chloride)	chlorination of a saturated carbon	-105.0	-100.1	17.5
N#CCC(=S)B(O)O + C (methane) ⇌ CC#N (acetonitrile) + CC(=S)B(O)O	exchange of groups with methane	-10.2	-15.6	2.7
C=CCC(C)=O + CO (methanol) ⇌ C=CCC(C)(O)OC	addition of methanol to the carbonyl group	-45.0	13.1	-2.3
FC1CSc2nocc21 + ClCl (chlorine) ⇌ FC1c2conc2SC1Cl + Cl (hydrogen chloride)	chlorination of a saturated carbon	-110.0	-107.7	18.9
FN1CCOC(Br)C1 + ClCl (chlorine) ⇌ FN1CC(Cl)OC(Br)C1 + Cl (hydrogen chloride)	chlorination of a saturated carbon	-125.3	-123.3	21.6
CCNC(=O)CCl + C (methane) ⇌ CCCl (chloroethane) + CCNC=O	exchange of groups with methane	30.0	21.2	-3.7
CC(C)c1ccc(F)s1 + O[N+](=O)[O-] (nitric acid) ⇌ CC(C)c1sc(F)cc1[N+](=O)[O-] + O (water)	nitration of the aromatic ring with nitric acid	-118.2	-110.3	19.3
CCCC=NCC(=O)O + CN (methylamine) ⇌ CCCC=NCC(=O)NC + O (water)	condensation of the acid with methylamine	-39.0	-36.7	6.4
COC(=N)CCCO ⇌ C=CCC(=N)OC + O (water)	loss of water	37.2	-10.0	1.8
C1CC2CCC2N1 + ClCl (chlorine) ⇌ ClC12CCC1CCN2 + Cl (hydrogen chloride)	chlorination of a saturated carbon	-142.0	-139.7	24.5